Calculated conformers (gas phase, atoms numbered as in the SMILES, hydrogens last, machine-learned potential, ±0.4 kJ/mol)

**C(=N\[C@@]12CCCC[C@@H]1CC2)/[C@@H]1OCCC[C@@H]2CCCC[C@H]21**

{"conformer": "1", "shape": "C1-N2-C3-C4 -108°; N2-C1-C11-O12 -126°", "delta_e_kj_per_mol": 0.00}
{"conformer": "2", "shape": "C1-N2-C3-C4 112°; N2-C1-C11-O12 -128°; N2 on C3 axial; C10 on C3 axial; C9 on C8 axial; C15 on C16 equatorial; C11 on C21 equatorial", "delta_e_kj_per_mol": 0.22}
{"conformer": "3", "shape": "C1-N2-C3-C4 112°; N2-C1-C11-O12 104°; N2 on C3 axial; C10 on C3 axial; C9 on C8 axial; C15 on C16 equatorial; C11 on C21 equatorial", "delta_e_kj_per_mol": 10.20}
{"conformer": "4", "shape": "C1-N2-C3-C4 108°; N2-C1-C11-O12 12°; N2 on C3 axial; C10 on C3 axial; C9 on C8 axial; C15 on C16 equatorial; C11 on C21 equatorial", "delta_e_kj_per_mol": 17.44}

**CCc1ccc2c(CC)c[nH]c2c1**

{"conformer": "1", "shape": "C1-C2-C3-C4 -79°; C6-C7-C8-C9 69°", "delta_e_kj_per_mol": 0.00}
{"conformer": "2", "shape": "C1-C2-C3-C4 75°; C6-C7-C8-C9 71°", "delta_e_kj_per_mol": 0.06}
{"conformer": "3", "shape": "C1-C2-C3-C4 83°; C6-C7-C8-C9 180°", "delta_e_kj_per_mol": 0.16}

**N#C[C@@H]1CCO[C@@H](NC(=O)c2ccccn2)O1**

{"conformer": "1", "shape": "O6-C7-N8-C9 -103°; C7-N8-C9-O10 -1°; N8-C9-C11-C12 179°; C2 on C3 axial; N8 on C7 equatorial", "delta_e_kj_per_mol": 0.00}
{"conformer": "2", "shape": "O6-C7-N8-C9 61°; C7-N8-C9-O10 0°; N8-C9-C11-C12 -180°; C2 on C3 axial; N8 on C7 equatorial", "delta_e_kj_per_mol": 15.64}
{"conformer": "3", "shape": "O6-C7-N8-C9 -149°; C7-N8-C9-O10 -1°; N8-C9-C11-C12 179°", "delta_e_kj_per_mol": 18.87}
{"conformer": "4", "shape": "O6-C7-N8-C9 -178°; C7-N8-C9-O10 -165°; N8-C9-C11-C12 -173°; C2 on C3 axial; N8 on C7 equatorial", "delta_e_kj_per_mol": 19.50}
{"conformer": "5", "shape": "O6-C7-N8-C9 -144°; C7-N8-C9-O10 2°; N8-C9-C11-C12 -180°", "delta_e_kj_per_mol": 21.25}

**OC[C@@H]1N[C@@H]1c1ccc(Cl)cc1**

{"conformer": "1", "shape": "H13-O1-C2-C3 58°; O1-C2-C3-N4 -70°; N4-C5-C6-C7 -174°", "delta_e_kj_per_mol": 0.00}
{"conformer": "2", "shape": "H13-O1-C2-C3 -68°; O1-C2-C3-N4 151°; N4-C5-C6-C7 7°", "delta_e_kj_per_mol": 0.69}
{"conformer": "3", "shape": "H13-O1-C2-C3 -177°; O1-C2-C3-N4 159°; N4-C5-C6-C7 13°", "delta_e_kj_per_mol": 5.34}
{"conformer": "4", "shape": "H13-O1-C2-C3 73°; O1-C2-C3-N4 159°; N4-C5-C6-C7 -169°", "delta_e_kj_per_mol": 8.54}

**OC[C@@H]1N[C@H]1c1ccc(Cl)cc1**

{"conformer": "1", "shape": "H13-O1-C2-C3 -175°; O1-C2-C3-N4 38°; N4-C5-C6-C7 -167°", "delta_e_kj_per_mol": 0.00}
{"conformer": "2", "shape": "H13-O1-C2-C3 84°; O1-C2-C3-N4 38°; N4-C5-C6-C7 -166°", "delta_e_kj_per_mol": 1.77}
{"conformer": "3", "shape": "H13-O1-C2-C3 56°; O1-C2-C3-N4 -70°; N4-C5-C6-C7 -57°", "delta_e_kj_per_mol": 4.77}
{"conformer": "4", "shape": "H13-O1-C2-C3 -65°; O1-C2-C3-N4 160°; N4-C5-C6-C7 116°", "delta_e_kj_per_mol": 10.26}
{"conformer": "5", "shape": "H13-O1-C2-C3 175°; O1-C2-C3-N4 156°; N4-C5-C6-C7 125°", "delta_e_kj_per_mol": 10.85}

**CC[C@@]1([C@@H](C)c2nnsn2)CCCS[C@@H]1NC(C)=O**

{"conformer": "1", "shape": "C1-C2-C3-C4 40°; C2-C3-C4-C5 69°; C3-C4-C6-N7 90°; S14-C15-N16-C17 116°; C15-N16-C17-C18 -177°; C2 on C3 equatorial; C4 on C3 axial; N16 on C15 equatorial; hydrogen bond N16-H···N7 2.16 Å", "delta_e_kj_per_mol": 0.00}
{"conformer": "2", "shape": "C1-C2-C3-C4 61°; C2-C3-C4-C5 60°; C3-C4-C6-N7 95°; S14-C15-N16-C17 104°; C15-N16-C17-C18 -169°; hydrogen bond N16-H···N7 2.08 Å", "delta_e_kj_per_mol": 2.01}
{"conformer": "3", "shape": "C1-C2-C3-C4 61°; C2-C3-C4-C5 61°; C3-C4-C6-N7 -82°; S14-C15-N16-C17 104°; C15-N16-C17-C18 -172°; hydrogen bond N16-H···N10 2.12 Å", "delta_e_kj_per_mol": 5.59}
{"conformer": "4", "shape": "C1-C2-C3-C4 -67°; C2-C3-C4-C5 -40°; C3-C4-C6-N7 85°; S14-C15-N16-C17 118°; C15-N16-C17-C18 -168°; C2 on C3 axial; C4 on C3 equatorial; N16 on C15 axial", "delta_e_kj_per_mol": 7.51}
{"conformer": "5", "shape": "C1-C2-C3-C4 -72°; C2-C3-C4-C5 150°; C3-C4-C6-N7 65°; S14-C15-N16-C17 92°; C15-N16-C17-C18 -171°; C2 on C3 axial; C4 on C3 equatorial; N16 on C15 axial", "delta_e_kj_per_mol": 8.95}